Conformers (calculated, isolated molecules, atoms numbered as in the SMILES, hydrogens last, ±0.1 kcal/mol):

**C#C/C=C\c1cccc(C#N)c1**

conformer: shape | relative energy (kcal/mol)
1: C3-C4-C5-C6 174° | 0.00
2: C3-C4-C5-C6 1° | 0.13

**NC(=O)[C@@]1(F)C[C@@H]1Cc1oc(F)c2c1CCC2**

1: H18-N1-C2-O3 3°; N1-C2-C4-F5 -2°; C6-C7-C8-C9 -155°; C7-C8-C9-O10 -173° | 0.00
2: H18-N1-C2-O3 179°; N1-C2-C4-F5 0°; C6-C7-C8-C9 84°; C7-C8-C9-O10 -177° | 1.03
3: H18-N1-C2-O3 2°; N1-C2-C4-F5 0°; C6-C7-C8-C9 82°; C7-C8-C9-O10 -72° | 1.38
4: H18-N1-C2-O3 1°; N1-C2-C4-F5 1°; C6-C7-C8-C9 79°; C7-C8-C9-O10 66° | 1.43
5: H18-N1-C2-O3 179°; N1-C2-C4-F5 2°; C6-C7-C8-C9 80°; C7-C8-C9-O10 65° | 1.46

**NC(=O)[C@@]1(F)C[C@H]1Cc1oc(F)c2c1CCC2**

1: H18-N1-C2-O3 177°; N1-C2-C4-F5 11°; C6-C7-C8-C9 144°; C7-C8-C9-O10 62° | 0.00
2: H18-N1-C2-O3 172°; N1-C2-C4-F5 9°; C6-C7-C8-C9 153°; C7-C8-C9-O10 173° | 1.17
3: H18-N1-C2-O3 176°; N1-C2-C4-F5 9°; C6-C7-C8-C9 -81°; C7-C8-C9-O10 -66° | 1.58

**CS[C@@H]1C[C@@H](Cl)CC[C@@H]1B(O)O**

1: C1-S2-C3-C4 -83°; C8-C9-B10-O11 -180°; C9-B10-O11-H25 180°; C9-B10-O12-H26 -4°; S2 on C3 axial; Cl6 on C5 equatorial; B10 on C9 equatorial | 0.00
2: C1-S2-C3-C4 -165°; C8-C9-B10-O11 111°; C9-B10-O11-H25 4°; C9-B10-O12-H26 -180°; S2 on C3 equatorial; Cl6 on C5 axial; B10 on C9 axial | 1.31
3: C1-S2-C3-C4 -80°; C8-C9-B10-O11 4°; C9-B10-O11-H25 -180°; C9-B10-O12-H26 179°; S2 on C3 axial; Cl6 on C5 equatorial; B10 on C9 equatorial | 2.45
4: C1-S2-C3-C4 -175°; C8-C9-B10-O11 -59°; C9-B10-O11-H25 -178°; C9-B10-O12-H26 179°; S2 on C3 equatorial; Cl6 on C5 axial; B10 on C9 axial | 3.03

**CS[C@@H]1C[C@@H](Cl)CC[C@H]1B(O)O**

1: C1-S2-C3-C4 -75°; C8-C9-B10-O11 147°; C9-B10-O11-H25 5°; C9-B10-O12-H26 -178°; S2 on C3 equatorial; Cl6 on C5 axial; B10 on C9 equatorial | 0.00
2: C1-S2-C3-C4 73°; C8-C9-B10-O11 60°; C9-B10-O11-H25 3°; C9-B10-O12-H26 180°; S2 on C3 equatorial; Cl6 on C5 axial; B10 on C9 equatorial | 2.21
3: C1-S2-C3-C4 73°; C8-C9-B10-O11 -26°; C9-B10-O11-H25 4°; C9-B10-O12-H26 -2°; S2 on C3 equatorial; Cl6 on C5 axial; B10 on C9 equatorial | 3.58
4: C1-S2-C3-C4 71°; C8-C9-B10-O11 59°; C9-B10-O11-H25 177°; C9-B10-O12-H26 -179°; S2 on C3 equatorial; Cl6 on C5 axial; B10 on C9 equatorial | 4.32
5: C1-S2-C3-C4 -80°; C8-C9-B10-O11 70°; C9-B10-O11-H25 180°; C9-B10-O12-H26 178°; S2 on C3 equatorial; Cl6 on C5 axial; B10 on C9 equatorial | 4.53

**CS[C@@H]1C[C@H](Cl)CC[C@@H]1B(O)O**

1: C1-S2-C3-C4 -88°; C8-C9-B10-O11 177°; C9-B10-O11-H25 179°; C9-B10-O12-H26 -6°; S2 on C3 axial; Cl6 on C5 axial; B10 on C9 equatorial | 0.00
2: C1-S2-C3-C4 -73°; C8-C9-B10-O11 -179°; C9-B10-O11-H25 180°; C9-B10-O12-H26 -5° | 2.29
3: C1-S2-C3-C4 -59°; C8-C9-B10-O11 173°; C9-B10-O11-H25 177°; C9-B10-O12-H26 -179°; S2 on C3 axial; Cl6 on C5 axial; B10 on C9 equatorial | 2.55
4: C1-S2-C3-C4 -171°; C8-C9-B10-O11 128°; C9-B10-O11-H25 179°; C9-B10-O12-H26 -176° | 4.20
5: C1-S2-C3-C4 64°; C8-C9-B10-O11 -19°; C9-B10-O11-H25 180°; C9-B10-O12-H26 175° | 5.18